Distorted molecules: calculated positions (Å) and forces (kJ/mol/Å, ±0.9); atoms in the order of the SMILES, hydrogens last

# OB(O)[C@@H]1OCOO1

Energy above the relaxed shape: 381.0 kJ/mol

atom	x (Å)	y (Å)	z (Å)	Fx (kJ/mol/Å)	Fy (kJ/mol/Å)	Fz (kJ/mol/Å)
O1	0.846	1.904	-0.618	-265.8	-43.2	39.5
B2	1.342	0.577	-0.643	-90.1	372.2	57.7
O3	2.609	0.258	-0.919	-474.4	-385.8	74.8
C4	0.271	-0.488	-0.197	-199.5	83.4	-1192.1
O5	-1.273	0.221	-0.265	276.4	-194.0	-43.4
C6	-1.662	-0.497	0.808	-729.6	257.6	360.8
O7	-1.056	-1.602	1.215	199.2	-132.2	-149.1
O8	0.394	-0.974	0.851	232.5	-303.3	1192.7
H9	-0.237	2.082	-0.399	452.8	-154.3	-86.5
H10	3.354	0.706	-1.028	396.0	332.4	-67.8
H11	0.229	-1.385	-0.973	-70.3	188.6	2.6
H12	-1.899	0.235	1.717	113.1	-97.3	-129.7
H13	-2.764	-0.963	0.752	159.7	75.9	-59.4

# CC(C)[C@@H](CO)CS(C)(=O)=O

Energy above the relaxed shape: 56.8 kJ/mol

atom	x (Å)	y (Å)	z (Å)	Fx (kJ/mol/Å)	Fy (kJ/mol/Å)	Fz (kJ/mol/Å)
C1	1.473	2.407	1.035	7.9	2.5	13.1
C2	1.106	0.925	1.000	-104.3	62.5	-15.2
C3	0.570	0.520	2.371	5.4	1.8	5.0
C4	0.012	0.717	-0.131	710.2	-611.8	-63.3
C5	0.758	0.818	-1.517	-77.7	61.3	16.9
O6	1.709	-0.194	-1.803	-33.0	12.5	44.2
C7	-0.457	-0.783	0.016	-67.2	98.5	-2.0
S8	-1.497	-1.277	-1.338	-1.8	-7.6	13.3
C9	-2.293	-2.731	-0.731	-3.9	-1.8	-3.7
O10	-2.497	-0.269	-1.544	-0.9	2.6	-0.4
O11	-0.663	-1.681	-2.442	2.8	-0.5	-3.4
H12	1.926	2.751	0.109	0.2	-0.1	-1.4
H13	2.184	2.600	1.838	1.9	3.8	1.1
H14	0.584	3.013	1.225	3.0	-0.4	1.0
H15	2.011	0.345	0.793	-26.6	-7.3	-30.2
H16	0.454	-0.557	2.478	-0.6	0.2	-0.5
H17	1.253	0.852	3.152	1.0	-1.0	3.7
H18	-0.399	0.989	2.560	1.3	0.1	1.4
H19	-0.720	1.339	-0.066	-442.3	370.8	40.7
H20	1.283	1.769	-1.548	4.6	-1.9	-6.1
H21	-0.014	0.848	-2.288	11.1	1.0	-14.2
H22	1.224	-0.904	-2.237	-3.0	-1.0	1.0
H23	0.342	-1.523	0.076	17.2	33.0	-2.5
H24	-1.084	-0.852	0.903	-5.8	-16.3	1.3
H25	-2.924	-2.470	0.114	0.6	0.3	-0.4
H26	-1.541	-3.466	-0.459	-0.1	0.2	-0.7
H27	-2.898	-3.098	-1.557	0.1	-1.6	0.9

# C=COC(=O)CCOC

Energy above the relaxed shape: 700.3 kJ/mol

atom	x (Å)	y (Å)	z (Å)	Fx (kJ/mol/Å)	Fy (kJ/mol/Å)	Fz (kJ/mol/Å)
C1	-3.208	2.012	-1.695	-55.9	-425.7	-326.6
C2	-2.485	1.389	-0.765	42.9	193.0	709.3
O3	-1.613	0.280	-0.769	-200.3	63.0	-541.8
C4	-0.723	-0.194	0.078	-1006.1	1467.0	966.8
O5	-0.882	0.401	1.269	225.8	-302.6	-411.1
C6	-0.126	-1.240	-0.235	625.3	-851.9	603.1
C7	1.240	-1.138	0.669	-431.7	-633.8	-121.8
O8	1.953	-0.159	0.249	-370.3	249.0	-517.5
C9	2.988	-0.059	0.914	1113.7	316.5	481.0
H10	-4.079	2.731	-1.633	166.2	-88.8	44.0
H11	-3.232	1.184	-2.611	-2.7	273.1	135.2
H12	-2.570	1.791	0.427	50.5	-96.0	-331.3
H13	0.238	-1.353	-1.074	290.4	-43.0	-843.4
H14	-0.706	-2.126	-0.076	-28.4	-53.7	69.0
H15	1.031	-1.269	1.678	-70.2	125.5	212.6
H16	1.729	-2.092	0.541	65.8	-66.5	-82.6
H17	3.658	0.901	0.583	-182.7	-176.4	67.8
H18	2.771	0.128	2.058	69.0	-73.7	-174.6
H19	3.971	-0.886	0.740	-301.3	124.6	61.7

# [SiH3]/C=N/CCc1ccccc1

Energy above the relaxed shape: 172.8 kJ/mol

atom	x (Å)	y (Å)	z (Å)	Fx (kJ/mol/Å)	Fy (kJ/mol/Å)	Fz (kJ/mol/Å)
Si1	-1.357	3.173	0.126	-133.0	-117.0	-168.9
C2	-1.613	1.384	0.459	81.6	-182.4	319.2
N3	-1.124	0.960	1.640	-55.0	-129.0	-319.5
C4	-1.120	-0.604	1.803	-562.5	285.5	-112.8
C5	0.169	-1.150	1.681	350.4	-140.9	109.8
C6	0.754	-1.111	0.332	23.6	-6.9	-176.5
C7	0.442	-2.085	-0.591	-106.4	-32.0	-210.0
C8	0.842	-1.872	-1.992	-272.0	-444.6	128.7
C9	1.510	-0.841	-2.425	266.9	391.3	310.7
C10	1.973	0.132	-1.417	-119.2	-216.0	-112.4
C11	1.568	-0.044	-0.129	-59.5	95.5	134.5
H12	-0.775	3.833	1.161	116.2	113.2	198.7
H13	-0.583	3.234	-1.083	50.5	20.5	-63.4
H14	-2.671	3.695	-0.151	-60.4	51.1	-17.6
H15	-2.137	0.652	-0.196	46.1	43.4	11.6
H16	-1.586	-0.683	2.778	24.5	-52.9	32.1
H17	-1.893	-1.115	1.044	151.0	113.5	124.3
H18	0.856	-0.665	2.414	-36.1	-42.2	-39.5
H19	0.100	-2.218	1.904	8.2	6.9	47.6
H20	-0.330	-2.921	-0.418	152.5	122.2	6.7
H21	0.561	-2.670	-2.730	14.2	73.1	82.7
H22	1.935	-0.701	-3.344	38.2	-3.8	-241.9
H23	2.640	0.905	-1.689	31.9	78.8	-25.0
H24	1.699	0.760	0.601	48.1	-27.5	-19.1

# CC[SiH2]OCc1ccc([N+](=O)[O-])cc1

Energy above the relaxed shape: 513.3 kJ/mol

atom	x (Å)	y (Å)	z (Å)	Fx (kJ/mol/Å)	Fy (kJ/mol/Å)	Fz (kJ/mol/Å)
C1	-2.801	2.824	-0.133	-8.6	-157.6	-405.0
C2	-1.530	3.606	-0.768	-138.2	-486.4	-35.9
Si3	-0.292	2.548	-1.780	-225.5	100.7	95.1
O4	0.175	1.443	-0.734	118.1	-270.4	45.3
C5	0.952	0.230	-1.158	-211.5	568.6	-421.3
C6	0.899	-0.694	-0.154	215.3	-740.3	-89.0
C7	0.066	-0.882	0.870	186.3	-324.1	359.4
C8	0.253	-1.953	1.905	555.0	46.8	-1135.7
C9	1.081	-3.024	1.455	-539.1	131.9	890.0
N10	1.148	-4.166	2.597	93.2	-77.7	-160.5
O11	0.374	-3.997	3.590	266.6	-119.5	-261.9
O12	1.972	-5.149	2.290	-305.2	305.5	187.3
C13	1.719	-2.951	0.360	512.2	-431.0	-450.8
C14	1.645	-1.928	-0.541	89.7	169.6	113.1
H15	-2.429	1.987	0.485	-50.1	56.5	-12.0
H16	-3.492	2.269	-1.125	201.2	150.4	286.4
H17	-3.512	3.489	0.342	17.9	-1.7	27.1
H18	-1.046	4.005	0.019	169.2	180.6	235.8
H19	-1.845	4.264	-1.462	-120.1	271.6	-180.8
H20	0.839	3.316	-2.184	73.7	61.1	-58.9
H21	-1.041	1.957	-2.889	9.6	-15.5	-46.2
H22	1.926	0.632	-1.379	72.4	-26.9	11.8
H23	0.539	-0.087	-2.214	49.7	11.7	201.3
H24	-0.454	-0.098	1.175	-263.8	311.4	112.3
H25	-0.307	-1.947	2.624	-545.0	-11.6	766.4
H26	2.427	-3.924	0.251	-141.0	235.0	-41.4
H27	2.462	-2.003	-1.269	-82.2	61.4	-32.2

# CC#C/C=C(\C)C(N)=O

Energy above the relaxed shape: 72.2 kJ/mol

atom	x (Å)	y (Å)	z (Å)	Fx (kJ/mol/Å)	Fy (kJ/mol/Å)	Fz (kJ/mol/Å)
C1	-1.704	-0.870	-3.446	46.0	12.5	-160.5
C2	-1.270	-0.244	-2.256	187.4	287.9	562.1
C3	-0.899	0.309	-1.174	-136.2	-229.6	-437.7
C4	-0.458	0.939	0.016	-305.5	258.4	-268.2
C5	0.332	0.430	0.874	317.1	-246.4	415.8
C6	0.938	-0.978	0.771	261.4	299.9	-102.4
C7	0.643	1.257	2.133	9.6	62.7	-32.5
N8	1.536	0.672	3.037	-218.6	239.4	-128.4
O9	0.164	2.391	2.276	86.4	-175.2	24.6
H10	-1.216	-1.827	-3.563	-13.3	-34.1	-9.0
H11	-2.767	-0.957	-3.464	-71.1	-30.6	-3.4
H12	-1.419	-0.253	-4.316	-10.8	-23.2	25.2
H13	-0.869	1.953	0.205	37.9	-68.1	-5.0
H14	2.103	-0.890	0.743	-185.5	-14.6	-9.8
H15	0.721	-1.599	1.556	-76.8	-131.2	197.1
H16	0.617	-1.417	-0.128	-28.7	-61.9	-110.5
H17	1.741	1.237	3.827	30.4	-0.1	51.1
H18	1.900	-0.212	2.888	70.3	-145.8	-8.5